# Bond lengths and angles of N#Cc1cc(/N=C\c2ccc(C(N)=O)nn2)ccc1S, calculated (isolated molecules, atoms numbered as in the SMILES, hydrogens last)

| bond | length (Å) |
| --- | --- |
| N1#C2 | 1.159 |
| C2-C3 | 1.431 |
| C3:C4 | 1.398 |
| C4:C5 | 1.388 |
| C5-N6 | 1.408 |
| N6=C7 | 1.274 |
| C7-C8 | 1.486 |
| C8:C9 | 1.401 |
| C9:C10 | 1.374 |
| C10:C11 | 1.394 |
| C11-C12 | 1.506 |
| C12-N13 | 1.345 |
| C12=O14 | 1.217 |
| C11:N15 | 1.330 |
| N15:N16 | 1.327 |
| C5:C17 | 1.397 |
| C17:C18 | 1.384 |
| C18:C19 | 1.399 |
| C19-S20 | 1.754 |
| C19:C3 | 1.402 |
| N16:C8 | 1.336 |
| C4-H21 | 1.081 |
| C7-H22 | 1.086 |
| C9-H23 | 1.079 |
| C10-H24 | 1.079 |
| N13-H25 | 1.002 |
| N13-H26 | 1.004 |
| C17-H27 | 1.081 |
| C18-H28 | 1.081 |
| S20-H29 | 1.338 |

| angle | value (degrees) |
| --- | --- |
| N1-C2-C3 | 178.5 |
| C2-C3-C4 | 118.9 |
| C2-C3-C19 | 120.2 |
| C4-C3-C19 | 120.9 |
| C3-C4-C5 | 120.2 |
| C4-C5-N6 | 121.3 |
| C4-C5-C17 | 119.1 |
| N6-C5-C17 | 119.4 |
| C5-N6-C7 | 121.3 |
| N6-C7-C8 | 129.3 |
| C7-C8-C9 | 124.7 |
| C7-C8-N16 | 112.3 |
| C9-C8-N16 | 122.9 |
| C8-C9-C10 | 117.2 |